Geometry (computed, gas phase, Å, at the energy minimum):

CS[C@H]1C(=O)OC[C@H]1c1ccco1, C9H10O3S

23
C9H10O3S
H -3.0367 0.4159 -2.1035
H -3.7285 1.3392 -0.7492
C 0.7986 -0.7365 -0.3151
C -0.5649 -0.8324 -2.2500
C 1.0831 -0.1617 3.1917
H 2.4573 -0.2645 -1.6731
H 1.9618 1.7983 3.5062
O -1.3918 -1.1994 -3.0329
H 1.9714 1.8452 0.7686
S -1.5113 0.7597 -0.2553
H -3.5760 -0.4236 -0.6306
C -3.1184 0.4818 -1.0229
C 1.6261 1.0504 1.4053
H 1.1641 -1.7663 -0.3213
H 0.8762 -0.6277 4.1367
O 0.7602 -0.8887 2.0877
O 0.6524 -0.3769 -2.6338
C 1.6181 1.0296 2.8383
C 1.4236 0.0118 -1.4898
C -0.6753 -0.7781 -0.7376
C 1.0943 -0.1325 1.0051
H -1.2248 -1.6349 -0.3564
H 1.3405 1.0913 -1.3680

Rotational constants (GHz): 1.315, 0.513, 0.428

CS[C@H]1COC(=O)[C@H]1C#N, C6H7NO2S

17
C6H7NO2S
C 0.5198 -1.5612 -1.1339
H 1.7762 1.2782 2.7218
C 1.3786 1.3161 1.7105
H 0.4991 1.9517 1.6980
H 1.1735 0.5107 -0.9345
O -2.8181 -1.4166 -0.3408
H 2.1473 1.7031 1.0448
C -1.6768 -1.1925 -0.5864
O -0.7667 -2.1455 -0.8842
H 1.2720 -2.2284 -0.7258
C 0.4976 -0.1923 -0.4517
C -1.5538 1.1571 0.2367
C -0.9792 0.1709 -0.6643
N -1.9860 1.9728 0.9317
H 0.6557 -1.4626 -2.2114
S 0.9783 -0.3883 1.2804
H -1.1174 0.5267 -1.6906

Rotational constants (GHz): 1.571, 1.116, 0.759

CS[C@H]1COC(=O)[C@@H]1N, C5H9NO2S

18
C5H9NO2S
H 1.9944 1.4718 1.0828
C 0.7186 -2.4937 -0.7011
H -0.3078 0.3480 1.6724
H 1.9212 -0.1115 1.4620
H -2.5486 0.4167 0.1781
O 0.2977 3.0959 0.8637
C -1.7931 0.7606 -0.5304
C -0.2644 2.1021 0.5080
C -0.5057 -0.0468 -0.4161
O -1.4198 2.1100 -0.1900
H 0.1003 0.0850 -1.3144
S -0.8690 -1.7953 -0.2075
H -2.2112 0.7714 -1.5314
N 1.6229 0.5761 0.7859
H 1.5183 -2.1580 -0.0481
H 0.6178 -3.5734 -0.6263
H 0.9477 -2.2260 -1.7296
C 0.1808 0.6672 0.7421

Rotational constants (GHz): 2.629, 0.961, 0.744